## Vibrations, computed (isolated molecules, harmonic)

### COc1cnsc1F, C4H4FNOS

Harmonic vibrations (cm^-1): 36, 200, 223, 245, 322, 326, 425, 513, 567, 631, 645, 752, 811, 894, 1002, 1107, 1183, 1204, 1248, 1273, 1399, 1471, 1492, 1508, 1514, 1657, 3045, 3122, 3170, 3208
Zero-point energy: 50.3 kcal/mol
Entropy at 298.15 K (vibrations below 60 cm^-1 counted as 60): 358.7 J/(mol K)
Rotational constants (GHz): 3.271, 1.528, 1.048

### COc1cnsc1S(=O)(=O)c1cnnc(SC)c1, C9H9N3O3S3

Harmonic vibrations (cm^-1): 22, 27, 37, 67, 89, 112, 120, 144, 160, 193, 200, 209, 225, 231, 259, 281, 321, 339, 360, 427, 443, 452, 484, 514, 522, 582, 617, 655, 682, 702, 735, 738, 746, 821, 849, 872, 916, 940, 978, 984, 992, 1001, 1079, 1090, 1117, 1143, 1182, 1183, 1206, 1212, 1227, 1266, 1358, 1377, 1379, 1396, 1402, 1430, 1464, 1480, 1483, 1507, 1514, 1558, 1586, 1614, 3036, 3065, 3113, 3165, 3171, 3174, 3208, 3210, 3223
Zero-point energy: 115.3 kcal/mol
Entropy at 298.15 K (vibrations below 60 cm^-1 counted as 60): 568.4 J/(mol K)
Rotational constants (GHz): 0.550, 0.215, 0.188

### COc1coc(C(C)(C)C)c1N(C)c1ccsn1, C13H18N2O2S

Harmonic vibrations (cm^-1): 14, 25, 46, 66, 79, 106, 125, 131, 143, 193, 202, 227, 244, 258, 274, 282, 283, 302, 313, 358, 367, 386, 418, 446, 456, 471, 551, 564, 643, 663, 675, 688, 704, 708, 756, 764, 781, 841, 843, 866, 888, 948, 961, 967, 968, 980, 1046, 1054, 1080, 1086, 1110, 1131, 1153, 1173, 1186, 1197, 1225, 1245, 1258, 1282, 1298, 1329, 1341, 1397, 1404, 1417, 1430, 1438, 1462, 1470, 1479, 1484, 1489, 1492, 1494, 1500, 1508, 1508, 1516, 1516, 1528, 1582, 1633, 1683, 3019, 3026, 3030, 3033, 3038, 3084, 3105, 3108, 3110, 3114, 3121, 3126, 3127, 3150, 3165, 3230, 3248, 3294
Zero-point energy: 185.4 kcal/mol
Entropy at 298.15 K (vibrations below 60 cm^-1 counted as 60): 582.5 J/(mol K)
Rotational constants (GHz): 0.506, 0.306, 0.235